Conformers (calculated, isolated molecules, atoms numbered as in the SMILES, hydrogens last, machine-learned potential, ±0.1 kcal/mol)

**O=C(/C=C/CC1CC1)CF**

conformer,shape,ΔE (kcal/mol)
1,O1-C2-C3-C4 -1°; C3-C4-C5-C6 -4°; C4-C5-C6-C7 83°; O1-C2-C9-F10 180°,0.00
2,O1-C2-C3-C4 2°; C3-C4-C5-C6 -119°; C4-C5-C6-C7 -153°; O1-C2-C9-F10 -179°,0.24
3,O1-C2-C3-C4 1°; C3-C4-C5-C6 -118°; C4-C5-C6-C7 83°; O1-C2-C9-F10 -178°,0.45
4,O1-C2-C3-C4 167°; C3-C4-C5-C6 -4°; C4-C5-C6-C7 155°; O1-C2-C9-F10 146°,1.31
5,O1-C2-C3-C4 1°; C3-C4-C5-C6 -115°; C4-C5-C6-C7 38°; O1-C2-C9-F10 -177°,1.35

**O=C(/C=C\CC1CC1)CF**

conformer,shape,ΔE (kcal/mol)
1,O1-C2-C3-C4 -13°; C3-C4-C5-C6 107°; C4-C5-C6-C7 -154°; O1-C2-C9-F10 179°,0.00
2,O1-C2-C3-C4 -17°; C3-C4-C5-C6 92°; C4-C5-C6-C7 81°; O1-C2-C9-F10 178°,0.21
3,O1-C2-C3-C4 -15°; C3-C4-C5-C6 -141°; C4-C5-C6-C7 -149°; O1-C2-C9-F10 177°,0.22

**CN(CCl)[C@H]1CN[C@H]([C@@H](O)c2ccccn2)S[C@]1(NO)C(=O)O**

conformer,shape,ΔE (kcal/mol)
1,C1-N2-C3-Cl4 -65°; C1-N2-C5-C6 62°; N7-C8-C9-O10 170°; C8-C9-O10-H35 -62°; C8-C9-C11-C12 -118°; hydrogen bond N7-H···N16 2.15 Å,0.00
2,C1-N2-C3-Cl4 78°; C1-N2-C5-C6 69°; N7-C8-C9-O10 179°; C8-C9-O10-H35 100°; C8-C9-C11-C12 82°; hydrogen bond N7-H···O22 2.15 Å; hydrogen bond O10-H···N16 2.04 Å; hydrogen bond O20-H···N2 2.17 Å,0.99
3,C1-N2-C3-Cl4 -61°; C1-N2-C5-C6 109°; N7-C8-C9-O10 160°; C8-C9-O10-H35 120°; C8-C9-C11-C12 63°; N2 on C5 equatorial; C9 on C8 equatorial; N19 on C18 axial; C21 on C18 equatorial; hydrogen bond O10-H···N16 1.92 Å,1.32
4,C1-N2-C3-Cl4 69°; C1-N2-C5-C6 50°; N7-C8-C9-O10 -55°; C8-C9-O10-H35 -53°; C8-C9-C11-C12 -117°,3.06
5,C1-N2-C3-Cl4 64°; C1-N2-C5-C6 47°; N7-C8-C9-O10 160°; C8-C9-O10-H35 125°; C8-C9-C11-C12 58°; N2 on C5 equatorial; C9 on C8 equatorial; N19 on C18 axial; C21 on C18 equatorial; hydrogen bond O10-H···N16 1.91 Å,4.67

**CC(=O)C[N@]1C[C@H]1S(C)(=O)=O**

conformer,shape,ΔE (kcal/mol)
1,C1-C2-C4-N5 164°; C2-C4-N5-C6 148°; C6-C7-S8-C9 131°,0.00
2,C1-C2-C4-N5 115°; C2-C4-N5-C6 154°; C6-C7-S8-C9 133°,1.13
3,C1-C2-C4-N5 -28°; C2-C4-N5-C6 -89°; C6-C7-S8-C9 130°,1.40
4,C1-C2-C4-N5 -34°; C2-C4-N5-C6 -90°; C6-C7-S8-C9 129°,1.43
5,C1-C2-C4-N5 -35°; C2-C4-N5-C6 -93°; C6-C7-S8-C9 -97°,3.14

**CC(=O)C[N@]1C[C@@H]1S(C)(=O)=O**

conformer,shape,ΔE (kcal/mol)
1,C1-C2-C4-N5 -179°; C2-C4-N5-C6 143°; C6-C7-S8-C9 -171°,0.00
2,C1-C2-C4-N5 177°; C2-C4-N5-C6 144°; C6-C7-S8-C9 -171°,0.05
3,C1-C2-C4-N5 168°; C2-C4-N5-C6 148°; C6-C7-S8-C9 -169°,0.11
4,C1-C2-C4-N5 -165°; C2-C4-N5-C6 -77°; C6-C7-S8-C9 -145°,2.34

**CNCC(C)(C)c1nc(NN)nc(Cl)c1N(C)O**

conformer,shape,ΔE (kcal/mol)
1,C1-N2-C3-C4 -163°; N2-C3-C4-C5 -158°; C3-C4-C7-N8 133°; N8-C9-N10-N11 15°; C9-N10-N11-H32 -78°; hydrogen bond O18-H···N2 1.91 Å,0.00
2,C1-N2-C3-C4 -174°; N2-C3-C4-C5 54°; C3-C4-C7-N8 -100°; N8-C9-N10-N11 -15°; C9-N10-N11-H32 82°; hydrogen bond O18-H···N2 1.90 Å,0.99
3,C1-N2-C3-C4 173°; N2-C3-C4-C5 -55°; C3-C4-C7-N8 3°; N8-C9-N10-N11 167°; C9-N10-N11-H32 -34°; hydrogen bond N2-H···N8 2.26 Å,2.59
4,C1-N2-C3-C4 -168°; N2-C3-C4-C5 -66°; C3-C4-C7-N8 -122°; N8-C9-N10-N11 -13°; C9-N10-N11-H32 77°,2.67
5,C1-N2-C3-C4 106°; N2-C3-C4-C5 -175°; C3-C4-C7-N8 -83°; N8-C9-N10-N11 166°; C9-N10-N11-H32 -36°; hydrogen bond O18-H···N2 1.96 Å,2.70